**Proton affinities, calculated (isolated molecules, 298.15 K, ±0.02 eV)**

**CC(=O)C1CCCCC1CO**

ion formed: atom | proton affinity (eV)
CC(=[OH+])C1CCCCC1CO: O | 9.334

**CC(=O)C1CCCCC1Cc1ccccc1**

CC(=[OH+])C1CCCCC1Cc1ccccc1: O | 9.100